Geometry (calculated, isolated molecules, Å, at the energy minimum)

C1C[C@@H]2CO[C@H]3CCC[C@]23C1, C10H16O

Rotational constants (GHz): 1.613, 1.224, 0.855

27
C10H16O
C 1.5732 -1.7718 0.4974
H -2.0314 0.5196 -2.0463
H -0.9854 2.3264 -0.9359
C 1.0855 -0.4403 1.0017
H 0.4168 0.0354 -2.1785
C -2.1083 0.4171 -0.9650
H -2.3826 2.3203 0.1470
H -1.0628 -1.5107 -1.2810
O 0.6669 -0.0101 2.2893
H 2.5206 -2.1023 0.9168
H -3.1604 0.2606 -0.7330
C 0.2308 1.3439 1.9611
H 1.3019 -2.1078 -1.6639
H 0.8329 -2.5615 0.6185
H -1.4472 0.4390 1.3581
H 1.6209 0.8697 -1.1951
H 1.9177 0.2417 0.7638
C -0.7147 1.0359 0.8008
H 2.7655 -1.2253 -1.2794
H -1.7377 -1.3305 0.3412
C 0.9370 0.0218 -1.2220
C 1.7162 -1.3397 -1.0142
C 0.0095 -0.0460 0.0009
H 1.1047 1.9491 1.7004
C -1.5702 1.7141 -0.2498
C -1.2424 -0.8020 -0.4730
H -0.2571 1.7536 2.8401

FCc1c[nH]c2ccccc12, C9H8FN

Rotational constants (GHz): 2.032, 0.911, 0.655

19
C9H8FN
C 0.0041 0.0597 0.2456
C -0.7458 -0.3177 1.3669
C -1.9285 -1.9239 -0.0199
H 0.6657 -0.2564 -2.8833
H -1.3857 -2.0383 -2.1000
H 1.9234 1.3776 1.9472
C -1.2071 -1.5642 -1.1448
H -2.6845 -2.6921 -0.0976
C -1.7017 -1.3065 1.2232
N 0.6150 -0.0118 -1.9134
C 1.0534 1.0177 0.0298
H -2.2905 -1.6103 2.0769
F 0.7783 2.9266 1.4098
C -0.2440 -0.5671 -0.9920
H -0.5875 0.1630 2.3226
C 1.6652 1.9139 1.0342
H 2.5573 2.3952 0.6360
H 2.1264 1.4945 -1.8463
C 1.3865 0.9402 -1.2947

CSCOCC=O, C4H8O2S

Rotational constants (GHz): 5.261, 1.093, 1.046

15
C4H8O2S
C -0.6271 0.9591 1.0098
H -1.4565 0.3262 0.6666
H -0.6256 0.9243 2.1008
H 0.5914 -2.3133 0.6203
O 0.6095 0.4746 0.5730
C 0.6614 0.1904 -0.8094
O -0.2311 3.0509 -0.1206
C 0.5664 -2.5180 -0.4464
H 1.5792 -2.6007 -0.8344
H -1.8725 2.7758 1.0129
H 0.0381 -3.4514 -0.6226
C -0.9267 2.3790 0.5974
S -0.3364 -1.2232 -1.3155
H 1.7071 -0.0110 -1.0261
H 0.3228 1.0372 -1.4057

N#C[C@@H]1CC[C@@H](c2ccc(C(F)(F)F)cc2)C1, C13H12F3N

Rotational constants (GHz): 1.557, 0.177, 0.171

29
C13H12F3N
C 2.4005 1.7112 1.1096
H -1.9053 -3.1915 -1.9664
C -0.7080 -2.0689 -0.4928
H -0.4118 0.4622 2.5075
H 1.5594 1.8365 3.0767
C -1.5492 -2.1823 -1.7744
C -1.0353 -0.6783 0.1236
C 3.5804 2.5777 1.4301
H -0.9730 -1.8570 -2.6414
F 3.3769 3.8505 1.0563
C 0.1687 0.1551 0.4689
H -2.6319 0.7253 -0.4498
H 0.3544 -2.1727 -0.7040
F 3.8507 2.5965 2.7387
F 4.6865 2.1655 0.7990
H 3.0057 1.4084 -0.9280
N -4.4896 -2.1641 0.0596
C 1.4410 1.4472 2.0764
C 0.3331 0.6715 1.7515
C -1.9624 -0.0023 -0.9036
C 2.2532 1.2056 -0.1796
H -1.6088 -0.8340 1.0380
C -2.6904 -1.1740 -1.5720
H -1.3716 0.5070 -1.6668
C 1.1448 0.4351 -0.4919
H -0.9753 -2.8540 0.2120
C -3.7125 -1.7238 -0.6757
H 1.0430 0.0402 -1.4949
H -3.1733 -0.8925 -2.5064

O=C1OC[C@@H](c2ccncc2)[C@H]1CCl, C10H10ClNO2

Rotational constants (GHz): 0.754, 0.562, 0.395

24
C10H10ClNO2
H 1.5173 0.2436 1.3868
H -1.8324 0.6486 0.5761
N -0.0278 1.9191 -2.8165
C -0.4443 -0.6866 1.5599
H -2.4509 -0.1157 2.0520
C 0.5429 0.4295 -0.4947
C -0.8606 -2.0104 0.9393
C 1.3748 -1.7423 0.5217
H 1.9580 -1.8245 -0.3907
C 0.8296 -0.3349 0.7732
H -0.1607 -0.9134 2.5923
H 0.6025 3.5670 -1.7632
C 0.4486 2.4970 -1.7119
C -1.5748 0.3119 1.5762
O 0.2227 -2.5942 0.3756
H 1.9623 -2.0991 1.3674
O -1.9484 -2.5052 0.9238
H 1.1175 2.3381 0.3209
C 0.0457 -0.1820 -1.6454
H -0.1367 -1.2474 -1.6858
C -0.2199 0.5990 -2.7640
H -0.6067 0.1389 -3.6640
C 0.7430 1.8060 -0.5425
Cl -1.1019 1.7570 2.5133